Heats of reaction, computed (gas phase, 298.15 K, from a machine-learned potential, ±3 kJ/mol):

| reaction | ΔH (kJ/mol) | Gibbs energy of reaction (kJ/mol) | log10 K |
| --- | --- | --- | --- |
| CCC(N)OC#N ⇌ C=CC(N)OC#N + [H][H] | 137 | 101 | -17.6 |
| COC(=O)c1cnnnc1 + O ⇌ O=C(O)c1cnnnc1 + CO | 24 | 19 | -3.4 |
| O=S(=O)(CCl)NCC1CC1 + Cl ⇌ CS(=O)(=O)NCC1CC1 + ClCl | 99 | 98 | -17.2 |
| CC(C)C#N + FC(F)F ⇌ CC(C#N)C(F)(F)F + C | -15 | -9 | 1.5 |